# Reaction enthalpies from bond strengths (calculated, isolated molecules, 298.15 K, bond dissociation enthalpies in kcal/mol, machine-learned potential, ±0.5 kcal/mol)

N#Cc1ccc(Cl)o1 + N → Nc1ccc(Cl)o1 + C#N; broken C-C in N#Cc1ccc(Cl)o1 138.4, N-H in N 107.2; formed C-N in Nc1ccc(Cl)o1 111.4, C-H in C#N 126.3; ΔH 245.6 - 237.7 = 7.9 kcal/mol

CC(=O)OCN=CN + Br → CBr + NC=NCOC=O; broken C-C in CC(=O)OCN=CN 93.7, Br-H in Br 87.2; formed C-Br in CBr 70.2, C-H in NC=NCOC=O 98.4; ΔH 180.9 - 168.6 = 12.3 kcal/mol

CCC=CCCN + S → NCCS + C=CCC; broken C-C in CCC=CCCN 102.0, S-H in S 90.9; formed C-S in NCCS 75.9, C-H in C=CCC 111.4; ΔH 192.9 - 187.3 = 5.6 kcal/mol